Calculated bond strengths (isolated molecules, 298.15 K, some bonds left out, ±0.02 eV)

**Cc1ccc(C=CC(=O)CC2CC2)cc1**

bond  radicals formed                                     bond dissociation enthalpy (eV)
C-C   Cc1cc[c]cc1 + [CH]=CC(=O)CC1CC1                     5.086
C-H   Cc1[c]cc(C=CC(=O)CC2CC2)cc1 + hydrogen atom, [H]    4.866
C-H   Cc1c[c]c(C=CC(=O)CC2CC2)cc1 + hydrogen atom, [H]    4.846
C-H   Cc1ccc(C=[C]C(=O)CC2CC2)cc1 + hydrogen atom, [H]    4.742
C-H   Cc1ccc(C=CC(=O)CC2[CH]C2)cc1 + hydrogen atom, [H]   4.705
C-H   Cc1ccc(C=CC(=O)C[C]2CC2)cc1 + hydrogen atom, [H]    4.586
C-C   methyl radical, [CH3] + O=C(C=Cc1cc[c]cc1)CC1CC1    4.486
C-H   Cc1ccc([C]=CC(=O)CC2CC2)cc1 + hydrogen atom, [H]    4.445
C-C   [CH]=Cc1ccc(C)cc1 + O=[C]CC1CC1                     4.189
C-C   [CH2]C(=O)C=Cc1ccc(C)cc1 + [CH]1CC1                 3.982
C-H   [CH2]c1ccc(C=CC(=O)CC2CC2)cc1 + hydrogen atom, [H]  3.805
C-H   Cc1ccc(C=CC(=O)[CH]C2CC2)cc1 + hydrogen atom, [H]   3.761
C-C   Cc1ccc(C=C[C]=O)cc1 + [CH2]C1CC1                    3.457

**Cc1ccc(C=CC(=O)CCC#N)cc1**

bond  radicals formed                                    bond dissociation enthalpy (eV)
C-C   [CH2]CC(=O)C=Cc1ccc(C)cc1 + [C]#N                  5.256
C-C   Cc1cc[c]cc1 + [CH]=CC(=O)CCC#N                     5.124
C-H   Cc1[c]cc(C=CC(=O)CCC#N)cc1 + hydrogen atom, [H]    4.893
C-H   Cc1c[c]c(C=CC(=O)CCC#N)cc1 + hydrogen atom, [H]    4.871
C-H   Cc1ccc(C=[C]C(=O)CCC#N)cc1 + hydrogen atom, [H]    4.775
C-C   methyl radical, [CH3] + N#CCCC(=O)C=Cc1cc[c]cc1    4.511
C-H   Cc1ccc([C]=CC(=O)CCC#N)cc1 + hydrogen atom, [H]    4.498
C-C   [CH]=Cc1ccc(C)cc1 + N#CCC[C]=O                     4.299
C-H   Cc1ccc(C=CC(=O)[CH]CC#N)cc1 + hydrogen atom, [H]   4.057
C-H   Cc1ccc(C=CC(=O)C[CH]C#N)cc1 + hydrogen atom, [H]   4.046
C-H   [CH2]c1ccc(C=CC(=O)CCC#N)cc1 + hydrogen atom, [H]  3.809
C-C   Cc1ccc(C=C[C]=O)cc1 + [CH2]CC#N                    3.684
C-C   [CH2]C(=O)C=Cc1ccc(C)cc1 + [CH2]C#N                3.376

**Cc1ccc(CC(=O)C=CC(C)(C)C)cc1**

bond  radicals formed                                         bond dissociation enthalpy (eV)
C-H   Cc1[c]cc(CC(=O)C=CC(C)(C)C)cc1 + hydrogen atom, [H]     4.873
C-H   Cc1c[c]c(CC(=O)C=CC(C)(C)C)cc1 + hydrogen atom, [H]     4.866
C-H   Cc1ccc(CC(=O)C=[C]C(C)(C)C)cc1 + hydrogen atom, [H]     4.625
C-H   Cc1ccc(CC(=O)[C]=CC(C)(C)C)cc1 + hydrogen atom, [H]     4.624
C-C   methyl radical, [CH3] + CC(C)(C)C=CC(=O)Cc1cc[c]cc1     4.485
C-H   [CH2]C(C)(C)C=CC(=O)Cc1ccc(C)cc1 + hydrogen atom, [H]   4.434
C-C   [CH]=CC(=O)Cc1ccc(C)cc1 + tert-butyl radical, C[C](C)C  4.292
C-C   Cc1cc[c]cc1 + [CH2]C(=O)C=CC(C)(C)C                     4.219
C-C   Cc1ccc(C[C]=O)cc1 + [CH]=CC(C)(C)C                      4.215
C-H   [CH2]c1ccc(CC(=O)C=CC(C)(C)C)cc1 + hydrogen atom, [H]   3.872
C-H   Cc1ccc([CH]C(=O)C=CC(C)(C)C)cc1 + hydrogen atom, [H]    3.599
C-C   [CH2]c1ccc(C)cc1 + CC(C)(C)C=C[C]=O                     3.080
C-C   C[C](C)C=CC(=O)Cc1ccc(C)cc1 + methyl radical, [CH3]     3.014

**N#CC=CC(=O)CC(F)F**

bond  radicals formed                            bond dissociation enthalpy (eV)
C-C   [C]#N + [CH]=CC(=O)CC(F)F                  5.592
C-F   N#CC=CC(=O)C[CH]F + fluorine atom, [F]     5.207
C-H   N#C[C]=CC(=O)CC(F)F + hydrogen atom, [H]   4.597
C-H   N#CC=CC(=O)C[C](F)F + hydrogen atom, [H]   4.431
C-C   [CH]=CC#N + O=[C]CC(F)F                    4.220
C-H   N#CC=CC(=O)[CH]C(F)F + hydrogen atom, [H]  4.131
C-C   [CH2]C(=O)C=CC#N + F[CH]F                  3.839
C-C   N#CC=C[C]=O + [CH2]C(F)F                   3.694

**N#CCC(=O)C=CO**

bond  radicals formed                           bond dissociation enthalpy (eV)
C-O   [CH]=CC(=O)CC#N + hydroxyl radical, [OH]  5.211
C-H   N#CCC(=O)[C]=CO + hydrogen atom, [H]      5.094
C-C   [C]#N + [CH2]C(=O)C=CO                    4.864
C-C   N#CC[C]=O + [CH]=CO                       4.773
O-H   N#CCC(=O)C=C[O] + hydrogen atom, [H]      4.153
C-H   N#C[CH]C(=O)C=CO + hydrogen atom, [H]     3.868
C-C   [CH2]C#N + O=[C]C=CO                      3.427

**N#CCC=CC(=O)C[N+](=O)[O-]**

bond  radicals formed                                    bond dissociation enthalpy (eV)
C-H   N#CCC=[C]C(=O)C[N+](=O)[O-] + hydrogen atom, [H]   4.915
C-H   N#CC[C]=CC(=O)C[N+](=O)[O-] + hydrogen atom, [H]   4.769
C-C   [C]#N + [CH2]C=CC(=O)C[N+](=O)[O-]                 4.343
C-C   [CH]=CCC#N + O=[C]C[N+](=O)[O-]                    4.228
C-H   N#CCC=CC(=O)[CH][N+](=O)[O-] + hydrogen atom, [H]  4.210
C-C   [CH2]C#N + [CH]=CC(=O)C[N+](=O)[O-]                4.022
C-H   N#C[CH]C=CC(=O)C[N+](=O)[O-] + hydrogen atom, [H]  3.463
C-C   N#CCC=C[C]=O + [CH2][N+](=O)[O-]                   3.438
C-N   [CH2]C(=O)C=CCC#N + O=[N+][O-]                     2.134